**Tautomers, calculated (isolated molecules, 298.15 K, machine-learned potential, ±2 kJ/mol)**

tautomer A                       tautomer B                       ΔH (A to B) (kJ/mol)  ΔG (A to B) (kJ/mol)  B at equilibrium (%)
O=[N+]([O-])c1ccc(N=C(S)NCO)cc1  O=[N+]([O-])c1ccc(NC(=S)NCO)cc1  -27                   -25                   >99
O=[N+]([O-])c1ccc(NC(S)=NCO)cc1  O=[N+]([O-])c1ccc(NC(=S)NCO)cc1  -48                   -47                   >99
OB(O)NC(S)=NC(F)F                OB(O)NC(=S)NC(F)F                -28                   -27                   >99
OB(O)N=C(S)NC(F)F                OB(O)NC(=S)NC(F)F                -63                   -60                   >99
OCCNC(S)=NCc1ccccc1              OCCNC(=S)NCc1ccccc1              -45                   -45                   >99
OCCN=C(S)NCc1ccccc1              OCCNC(=S)NCc1ccccc1              -53                   -51                   >99
OCN=C(S)NCF                      OCNC(=S)NCF                      -55                   -53                   >99
OCNC(S)=NCF                      OCNC(=S)NCF                      -53                   -50                   >99
OCN=C(S)NCl                      OCNC(=S)NCl                      -68                   -67                   >99
OCNC(S)=NCl                      OCNC(=S)NCl                      -19                   -19                   >99
OCNC(=S)N=C1CC=CS1               OCNC(=S)Nc1cccs1                 -41                   -43                   >99
OCNC(S)=Nc1cccs1                 OCNC(=S)Nc1cccs1                 -35                   -34                   >99
OCN=C(S)Nc1cccs1                 OCNC(=S)Nc1cccs1                 -57                   -57                   >99
OCN=C(S)N=C1CC=CS1               OCNC(=S)Nc1cccs1                 -97                   -93                   >99
O=NC(S)NC1CO1                    ONC(=S)NC1CO1                    -111                  -109                  >99
ON=C(S)NC1CO1                    ONC(=S)NC1CO1                    -19                   -16                   >99
ONC(S)=NC1CO1                    ONC(=S)NC1CO1                    -40                   -40                   >99
SC(=NBr)Nc1ccc(Cl)cc1            S=C(NBr)Nc1ccc(Cl)cc1            -20                   -16                   >99
SC(=Nc1ccc(Cl)cc1)NBr            S=C(NBr)Nc1ccc(Cl)cc1            -37                   -35                   >99